## Vibrations (computed, gas phase, harmonic)

### CC(C)[C@@H](CN)CCN, C7H18N2

Harmonic vibrations (cm^-1): 55, 80, 91, 123, 171, 219, 229, 248, 255, 260, 284, 309, 339, 407, 468, 524, 556, 746, 814, 840, 870, 920, 935, 953, 966, 976, 1005, 1068, 1092, 1098, 1104, 1107, 1138, 1205, 1213, 1221, 1294, 1312, 1328, 1349, 1357, 1380, 1386, 1396, 1407, 1413, 1425, 1431, 1489, 1494, 1501, 1509, 1514, 1517, 1522, 1658, 1665, 2978, 2994, 3015, 3027, 3029, 3034, 3038, 3065, 3065, 3088, 3102, 3106, 3108, 3112, 3492, 3502, 3575, 3588
Zero-point energy: 664.8 kJ/mol
Entropy at 298.15 K (vibrations below 60 cm^-1 counted as 60): 443.7 J/(mol K)
Rotational constants (GHz): 1.664, 1.009, 0.759

### CC(C)[C@@H](CN)Cc1ccc(N)cc1, C12H20N2

Harmonic vibrations (cm^-1): 30, 44, 59, 67, 119, 166, 193, 221, 236, 246, 256, 258, 308, 344, 370, 394, 401, 418, 427, 462, 508, 550, 604, 653, 659, 731, 776, 803, 831, 835, 846, 862, 889, 915, 931, 950, 961, 972, 974, 1005, 1035, 1067, 1091, 1111, 1114, 1142, 1166, 1197, 1198, 1214, 1226, 1242, 1283, 1299, 1317, 1340, 1349, 1356, 1364, 1380, 1393, 1406, 1422, 1428, 1471, 1487, 1494, 1500, 1512, 1518, 1533, 1558, 1633, 1657, 1658, 1674, 2988, 3010, 3015, 3026, 3030, 3052, 3086, 3096, 3100, 3102, 3112, 3129, 3158, 3166, 3176, 3184, 3503, 3561, 3588, 3661
Zero-point energy: 800.6 kJ/mol
Entropy at 298.15 K (vibrations below 60 cm^-1 counted as 60): 509.9 J/(mol K)
Rotational constants (GHz): 1.521, 0.325, 0.295

### CC(C)C[C@@H](C#N)CN, C7H14N2

Harmonic vibrations (cm^-1): 43, 93, 107, 115, 198, 206, 233, 257, 266, 293, 355, 397, 428, 448, 584, 642, 790, 837, 859, 911, 932, 936, 978, 990, 998, 1078, 1119, 1158, 1172, 1200, 1208, 1249, 1285, 1337, 1356, 1368, 1384, 1398, 1408, 1424, 1427, 1489, 1497, 1504, 1512, 1515, 1519, 1665, 2284, 3004, 3021, 3025, 3027, 3036, 3063, 3085, 3098, 3100, 3104, 3112, 3115, 3505, 3597
Zero-point energy: 540.4 kJ/mol
Entropy at 298.15 K (vibrations below 60 cm^-1 counted as 60): 426.0 J/(mol K)
Rotational constants (GHz): 2.290, 0.982, 0.846

### CC(C)C[C@@H](CN)C1CC1, C9H19N

Harmonic vibrations (cm^-1): 64, 73, 89, 127, 134, 208, 223, 241, 257, 280, 293, 332, 357, 419, 446, 499, 611, 764, 805, 832, 834, 848, 877, 919, 931, 942, 967, 978, 986, 1004, 1044, 1062, 1071, 1092, 1125, 1145, 1156, 1201, 1204, 1208, 1220, 1224, 1272, 1293, 1321, 1346, 1360, 1380, 1394, 1406, 1421, 1425, 1438, 1473, 1488, 1496, 1502, 1510, 1513, 1517, 1520, 1660, 2983, 3005, 3011, 3016, 3024, 3027, 3054, 3071, 3096, 3100, 3106, 3112, 3136, 3141, 3173, 3222, 3236, 3505, 3590
Zero-point energy: 708.4 kJ/mol
Entropy at 298.15 K (vibrations below 60 cm^-1 counted as 60): 449.7 J/(mol K)
Rotational constants (GHz): 1.774, 0.786, 0.662

### CC(C)CC(CN)CN, C7H18N2

Harmonic vibrations (cm^-1): 57, 78, 106, 144, 160, 216, 236, 246, 266, 310, 315, 363, 396, 415, 430, 452, 584, 804, 840, 856, 883, 901, 931, 958, 974, 981, 1009, 1065, 1083, 1097, 1113, 1137, 1179, 1199, 1205, 1242, 1258, 1302, 1332, 1340, 1354, 1374, 1388, 1405, 1406, 1422, 1429, 1448, 1483, 1494, 1500, 1508, 1511, 1516, 1523, 1646, 1656, 2956, 2998, 3000, 3021, 3024, 3026, 3028, 3046, 3051, 3059, 3096, 3102, 3108, 3111, 3490, 3497, 3579, 3588
Zero-point energy: 665.8 kJ/mol
Entropy at 298.15 K (vibrations below 60 cm^-1 counted as 60): 437.4 J/(mol K)
Rotational constants (GHz): 2.554, 0.810, 0.719

### CC(C)CCCN, C6H15N

Harmonic vibrations (cm^-1): 60, 82, 128, 153, 230, 255, 264, 301, 314, 412, 432, 496, 745, 818, 844, 862, 930, 958, 972, 993, 1060, 1068, 1074, 1111, 1168, 1205, 1222, 1274, 1298, 1334, 1348, 1375, 1393, 1396, 1407, 1410, 1422, 1484, 1494, 1496, 1502, 1511, 1512, 1518, 1664, 3002, 3009, 3014, 3025, 3028, 3036, 3041, 3060, 3086, 3096, 3101, 3109, 3116, 3497, 3582
Zero-point energy: 543.1 kJ/mol
Entropy at 298.15 K (vibrations below 60 cm^-1 counted as 60): 395.0 J/(mol K)
Rotational constants (GHz): 6.287, 1.005, 0.915